Calculated enthalpies of isomers of C12H12O (isolated molecules, 298.15 K, from a machine-learned potential, ±0.2 kcal/mol)

isomer,relative enthalpy (kcal/mol)
Cc1ccc(/C=C/C=C/C=O)cc1,0.0
Cc1ccc(/C=C\C=C\C=O)cc1,2.6
Cc1ccc(/C=C/C=C\C=O)cc1,2.7
Cc1ccc(/C=C\C=C/C=O)cc1,5.4